Relaxed molecules, calculated positions (Å). Atoms in the order of the SMILES, hydrogens last

atom x y z
C1 0.60 -1.78 -1.01
C2 -0.17 -0.86 -0.10
O3 -1.35 -0.98 0.12
C4 0.62 0.26 0.55
N5 -0.21 1.28 1.14
N6 -0.99 1.98 0.22
O7 -1.97 2.53 0.67
O8 -0.59 2.02 -0.93
H9 1.52 -2.11 -0.54
H10 0.87 -1.22 -1.91
H11 -0.02 -2.63 -1.28
H12 1.22 -0.17 1.36
H13 1.31 0.71 -0.16
H14 -0.84 0.96 1.86

Bonds of each atom but hydrogen, with their lengths:
C1: C2 1.51, H9 1.08, H10 1.09, H11 1.09
C2: C1 1.51, O3 1.21, C4 1.52
O3: C2 1.21
C4: C2 1.52, N5 1.44, H12 1.10, H13 1.09
N5: C4 1.44, N6 1.39, H14 1.01
N6: N5 1.39, O7 1.21, O8 1.22
O7: N6 1.21
O8: N6 1.22

Double bonds: C2=O3, N6=O7

SMILES: CC(=O)CN[N+](=O)[O-]

atom x y z
C1 -1.37 1.45 -1.24
S2 -1.61 -0.24 -1.66
O3 -0.66 -0.60 -2.67
O4 -3.01 -0.47 -1.86
C5 -1.22 -1.17 -0.18
O6 0.17 -1.25 0.09
C7 0.67 -0.31 0.93
O8 0.00 0.58 1.41
C9 2.11 -0.54 1.14
C10 2.77 0.28 1.96
Br11 4.59 0.10 2.31
H12 -1.66 2.00 -2.13
H13 -0.32 1.63 -1.02
H14 -2.00 1.71 -0.40
H15 -1.77 -0.75 0.66
H16 -1.56 -2.18 -0.41
H17 2.57 -1.37 0.63
H18 2.29 1.11 2.46

Bonds of each atom but hydrogen, with their lengths:
C1: S2 1.76, H12 1.09, H13 1.09, H14 1.08
S2: C1 1.76, O3 1.43, O4 1.43, C5 1.79
O3: S2 1.43
O4: S2 1.43
C5: S2 1.79, O6 1.42, H15 1.09, H16 1.09
O6: C5 1.42, C7 1.36
C7: O6 1.36, O8 1.21, C9 1.47
O8: C7 1.21
C9: C7 1.47, C10 1.33, H17 1.08
C10: C9 1.33, Br11 1.86, H18 1.08
Br11: C10 1.86

Double bonds: S2=O3, S2=O4, C7=O8, C9=C10

SMILES: CS(=O)(=O)COC(=O)/C=C/Br

atom x y z
N1 1.60 -0.72 0.62
C2 1.20 0.69 0.68
C3 -0.14 0.88 -0.02
C4 -0.02 0.45 -1.47
O5 0.66 0.95 -2.32
O6 -0.77 -0.65 -1.70
C7 -1.37 -1.12 -0.48
C8 -1.26 0.02 0.52
F9 -2.44 0.75 0.52
H10 1.96 -0.93 -0.30
H11 2.35 -0.90 1.27
H12 1.92 1.37 0.24
H13 1.08 0.96 1.73
H14 -0.42 1.93 0.01
H15 -0.83 -1.99 -0.15
H16 -2.41 -1.36 -0.69
H17 -1.09 -0.34 1.53

Bonds of each atom but hydrogen, with their lengths:
N1: C2 1.47, H10 1.01, H11 1.01
C2: N1 1.47, C3 1.52, H12 1.08, H13 1.09
C3: C2 1.52, C4 1.52, C8 1.51, H14 1.09
C4: C3 1.52, O5 1.20, O6 1.35
O5: C4 1.20
O6: C4 1.35, C7 1.44
C7: O6 1.44, C8 1.52, H15 1.08, H16 1.09
C8: C3 1.51, C7 1.52, F9 1.39, H17 1.09
F9: C8 1.39

Double bond: C4=O5

SMILES: NC[C@H]1C(=O)OC[C@@H]1F

atom x y z
O1 2.16 0.56 1.18
C2 1.49 0.33 0.20
C3 1.58 -0.93 -0.66
C4 1.55 -2.21 0.14
F5 2.63 -2.35 0.90
F6 0.48 -2.26 0.95
F7 1.48 -3.27 -0.67
C8 0.43 -0.79 -1.67
C9 0.30 0.73 -1.83
C10 0.45 1.27 -0.40
C11 -0.82 1.14 0.41
C12 -0.95 0.85 1.74
C13 -2.30 0.86 2.18
C14 -3.17 1.15 1.18
S15 -2.36 1.42 -0.31
H16 2.55 -0.90 -1.17
H17 -0.48 -1.19 -1.23
H18 0.63 -1.31 -2.60
H19 -0.63 1.02 -2.31
H20 1.13 1.11 -2.44
H21 0.81 2.29 -0.37
H22 -0.10 0.64 2.38
H23 -2.61 0.65 3.19
H24 -4.25 1.22 1.22

Bonds of each atom but hydrogen, with their lengths:
O1: C2 1.21
C2: O1 1.21, C3 1.53, C10 1.52
C3: C2 1.53, C4 1.51, C8 1.54, H16 1.10
C4: C3 1.51, F5 1.33, F6 1.34, F7 1.34
F5: C4 1.33
F6: C4 1.34
F7: C4 1.34
C8: C3 1.54, C9 1.53, H17 1.09, H18 1.08
C9: C8 1.53, C10 1.54, H19 1.09, H20 1.10
C10: C2 1.52, C9 1.54, C11 1.51, H21 1.08
C11: C10 1.51, C12 1.37, S15 1.72
C12: C11 1.37, C13 1.42, H22 1.08
C13: C12 1.42, C14 1.36, H23 1.08
C14: C13 1.36, S15 1.72, H24 1.08
S15: C11 1.72, C14 1.72

Double bond: O1=C2
Aromatic bonds: C11:C12, C11:S15, C12:C13, C13:C14, C14:S15

SMILES: O=C1[C@@H](C(F)(F)F)CC[C@H]1c1cccs1

atom x y z
N1 -0.56 -0.87 0.72
C2 0.53 0.01 0.32
N3 0.35 0.87 -0.85
H4 -1.40 -0.34 0.92
H5 -0.79 -1.52 -0.03
H6 1.40 -0.61 0.14
H7 0.75 0.65 1.17
H8 0.15 0.32 -1.67
H9 -0.44 1.49 -0.71

Bonds of each atom but hydrogen, with their lengths:
N1: C2 1.46, H4 1.01, H5 1.02
C2: N1 1.46, N3 1.46, H6 1.08, H7 1.09
N3: C2 1.46, H8 1.01, H9 1.01

SMILES: NCN

atom x y z
N1 2.08 0.94 2.04
C2 0.97 1.25 2.11
C3 -0.44 1.62 2.15
C4 -1.20 1.24 0.89
O5 -2.24 1.77 0.59
N6 -0.63 0.16 0.19
C7 -0.59 0.24 -1.08
C8 -0.05 -0.86 -1.92
C9 0.61 -1.97 -1.11
O10 1.80 -1.54 -0.50
H11 -0.55 2.69 2.31
H12 -0.92 1.11 2.99
H13 -0.96 1.14 -1.58
H14 0.66 -0.44 -2.63
H15 -0.88 -1.26 -2.51
H16 0.89 -2.78 -1.79
H17 -0.10 -2.37 -0.38
H18 1.57 -0.96 0.23

Bonds of each atom but hydrogen, with their lengths:
N1: C2 1.15
C2: N1 1.15, C3 1.46
C3: C2 1.46, C4 1.52, H11 1.09, H12 1.09
C4: C3 1.52, O5 1.21, N6 1.41
O5: C4 1.21
N6: C4 1.41, C7 1.27
C7: N6 1.27, C8 1.49, H13 1.09
C8: C7 1.49, C9 1.52, H14 1.09, H15 1.09
C9: C8 1.52, O10 1.40, H16 1.09, H17 1.09
O10: C9 1.40, H18 0.96

Double bonds: C4=O5, N6=C7
Triple bond: N1#C2

SMILES: N#CCC(=O)/N=C/CCO

atom x y z
C1 4.76 -1.52 -1.86
O2 3.95 -2.25 -0.97
C3 2.65 -1.86 -0.86
C4 2.09 -0.80 -1.57
C5 0.74 -0.49 -1.37
C6 -0.04 -1.21 -0.48
C7 -1.49 -0.86 -0.25
N8 -1.69 -0.21 1.03
C9 -2.26 -0.88 2.06
O10 -2.64 -2.03 2.02
C11 -1.18 1.13 1.20
N12 -1.85 2.07 0.33
C13 -3.23 2.28 0.74
C14 -1.13 3.33 0.32
C15 0.54 -2.27 0.23
C16 1.87 -2.59 0.04
H17 5.75 -1.97 -1.81
H18 4.83 -0.47 -1.57
H19 4.39 -1.58 -2.89
H20 2.67 -0.22 -2.27
H21 0.30 0.33 -1.92
H22 -1.84 -0.19 -1.03
H23 -2.11 -1.75 -0.24
H24 -2.36 -0.26 2.97
H25 -0.12 1.14 0.95
H26 -1.28 1.39 2.27
H27 -3.30 2.71 1.75
H28 -3.72 2.95 0.04
H29 -3.76 1.33 0.73
H30 -1.62 4.02 -0.37
H31 -0.11 3.17 -0.03
H32 -1.09 3.81 1.31
H33 -0.06 -2.84 0.92
H34 2.34 -3.41 0.58

Bonds of each atom but hydrogen, with their lengths:
C1: O2 1.41, H17 1.09, H18 1.09, H19 1.10
O2: C1 1.41, C3 1.36
C3: O2 1.36, C4 1.39, C16 1.40
C4: C3 1.39, C5 1.40, H20 1.08
C5: C4 1.40, C6 1.39, H21 1.08
C6: C5 1.39, C7 1.51, C15 1.40
C7: C6 1.51, N8 1.45, H22 1.09, H23 1.08
N8: C7 1.45, C9 1.35, C11 1.44
C9: N8 1.35, O10 1.21, H24 1.11
O10: C9 1.21
C11: N8 1.44, N12 1.45, H25 1.09, H26 1.11
N12: C11 1.45, C13 1.45, C14 1.45
C13: N12 1.45, H27 1.10, H28 1.09, H29 1.09
C14: N12 1.45, H30 1.09, H31 1.09, H32 1.10
C15: C6 1.40, C16 1.38, H33 1.08
C16: C3 1.40, C15 1.38, H34 1.09

Double bond: C9=O10
Aromatic bonds: C3:C4, C3:C16, C4:C5, C5:C6, C6:C15, C15:C16

SMILES: COc1ccc(CN(C=O)CN(C)C)cc1

atom x y z
C1 1.26 2.12 2.06
C2 1.33 1.10 1.21
C3 0.15 0.58 0.45
S4 -0.30 -1.11 1.00
C5 -0.69 -0.81 2.67
C6 -1.62 -1.49 3.35
C7 -2.49 -2.55 2.77
F8 -3.77 -2.42 3.30
C9 0.40 0.51 -1.03
C10 -0.38 1.26 -1.91
C11 -0.15 1.20 -3.28
C12 0.86 0.38 -3.78
C13 1.09 0.32 -5.19
N14 1.28 0.27 -6.33
C15 1.64 -0.38 -2.91
C16 1.41 -0.31 -1.54
H17 2.13 2.47 2.60
H18 0.33 2.64 2.24
H19 2.27 0.58 1.05
H20 -0.72 1.22 0.64
H21 -0.08 -0.06 3.17
H22 -1.75 -1.28 4.41
H23 -2.14 -3.54 3.03
H24 -2.56 -2.46 1.69
H25 -1.16 1.89 -1.52
H26 -0.76 1.79 -3.96
H27 2.42 -1.01 -3.31
H28 2.01 -0.91 -0.87

Bonds of each atom but hydrogen, with their lengths:
C1: C2 1.33, H17 1.08, H18 1.08
C2: C1 1.33, C3 1.50, H19 1.09
C3: C2 1.50, S4 1.83, C9 1.50, H20 1.10
S4: C3 1.83, C5 1.74
C5: S4 1.74, C6 1.34, H21 1.09
C6: C5 1.34, C7 1.49, H22 1.09
C7: C6 1.49, F8 1.39, H23 1.08, H24 1.09
F8: C7 1.39
C9: C3 1.50, C10 1.39, C16 1.40
C10: C9 1.39, C11 1.39, H25 1.08
C11: C10 1.39, C12 1.39, H26 1.09
C12: C11 1.39, C13 1.43, C15 1.39
C13: C12 1.43, N14 1.16
N14: C13 1.16
C15: C12 1.39, C16 1.39, H27 1.08
C16: C9 1.40, C15 1.39, H28 1.08

Double bonds: C1=C2, C5=C6
Triple bond: C13#N14
Aromatic bonds: C9:C10, C9:C16, C10:C11, C11:C12, C12:C15, C15:C16

SMILES: C=C[C@H](S/C=C\CF)c1ccc(C#N)cc1